Tautomers, computed (gas phase, 298.15 K, ±0.5 kcal/mol)

tautomer A: tautomer B, ΔH (A to B) (kcal/mol), ΔG (A to B) (kcal/mol), B at equilibrium (%)
CNC(=O)OCS: CN=C(O)OCS, 19.1, 19.5, <1
CNC(=O)OCSC: CN=C(O)OCSC, 18.9, 19.3, <1
CNC(=O)OC[N+](=O)[O-]: CNC(=O)OC=[N+]([O-])O, 16.6, 16.1, <1
CNC(=O)OC[N+](=O)[O-]: CN=C(O)OC=[N+]([O-])O, 36.8, 36.5, <1
CNC(=O)OC[N+](=O)[O-]: CN=C(O)OC[N+](=O)[O-], 19.9, 20.0, <1
COC(=O)CNC(=O)OCC#N: COC(=O)CN=C(O)OCC#N, 17.9, 19.2, <1
COC(=O)CNC(=O)OCC#N: COC(O)=CNC(=O)OCC#N, 24.0, 24.6, <1
COC(=O)CNC(=O)OCC#N: COC(O)=CN=C(O)OCC#N, 39.9, 40.9, <1
COC(=O)CNC(=O)OCC(=O)OC: COC(O)=CN=C(O)OC=C(O)OC, 70.1, 70.6, <1
COC(=O)CNC(=O)OCC(=O)OC: COC(=O)CN=C(O)OC=C(O)OC, 48.0, 48.9, <1
COC(=O)CNC(=O)OCC(=O)OC: COC(=O)CN=C(O)OCC(=O)OC, 19.2, 20.3, <1
COC(=O)CNC(=O)OCC(=O)OC: COC(=O)CNC(=O)OC=C(O)OC, 26.0, 26.2, <1
COC(=O)CNC(=O)OCC(C)(C)C: COC(O)=CN=C(O)OCC(C)(C)C, 41.4, 41.6, <1
COC(=O)CNC(=O)OCC(C)(C)C: COC(O)=CNC(=O)OCC(C)(C)C, 22.9, 22.9, <1
COC(=O)CNC(=O)OCC(C)(C)C: COC(=O)CN=C(O)OCC(C)(C)C, 18.4, 19.0, <1
COC(=O)CNC(=O)OCC(C)=O: C=C(O)COC(O)=NC=C(O)OC, 50.7, 51.6, <1
COC(=O)CNC(=O)OCC(C)=O: COC(O)=CNC(=O)OCC(C)=O, 23.5, 23.7, <1
COC(=O)CNC(=O)OCC(C)=O: COC(=O)CN=C(O)OC=C(C)O, 27.7, 28.5, <1
COC(=O)CNC(=O)OCC(C)=O: C=C(O)COC(O)=NCC(=O)OC, 28.5, 29.6, <1
COC(=O)CNC(=O)OCC1CC1: COC(=O)CN=C(O)OCC1CC1, 19.0, 20.3, <1
COC(=O)CNC(=O)OCC1CC1: COC(O)=CNC(=O)OCC1CC1, 22.8, 23.8, <1
COC(=O)CNC(=O)OCC=O: COC(O)=CN=C(O)OCC=O, 38.9, 39.6, <1
COC(=O)CNC(=O)OCC=O: COC(=O)CNC(=O)OC=CO, 8.2, 8.7, <1
COC(=O)CNC(=O)OCC=O: COC(O)=CNC(=O)OC=CO, 30.0, 30.3, <1
COC(=O)CNC(=O)OCC=O: COC(=O)CN=C(O)OCC=O, 17.6, 18.4, <1
COC(=O)CNC(=O)OCCN: COC(O)=CNC(=O)OCCN, 23.3, 22.7, <1
COC(=O)CNC(=O)OCCN: COC(O)=CN=C(O)OCCN, 40.0, 39.6, <1
COC(=O)CNC(=O)OCCN: COC(=O)CN=C(O)OCCN, 17.9, 18.0, <1
COC(=O)CNC(=O)OCCO: COC(=O)CN=C(O)OCCO, 18.0, 18.5, <1
COC(=O)CNC(=O)OCCO: COC(O)=CN=C(O)OCCO, 39.4, 39.6, <1
COC(=O)CNC(=O)OCCO: COC(O)=CNC(=O)OCCO, 22.8, 22.8, <1
COC(=O)CNC(=O)OCF: COC(O)=CNC(=O)OCF, 27.0, 26.5, <1
COC(=O)CNC(=O)OCF: COC(=O)CN=C(O)OCF, 19.1, 20.3, <1
COC(=O)CNC(=O)OCF: COC(O)=CN=C(O)OCF, 41.3, 41.5, <1